Bond dissociation enthalpy by substituent, computed (gas phase, 298.15 K, ±2 kJ/mol)

substituent,molecule,product,bond dissociation enthalpy (kJ/mol)
methoxymethyl,COCCC(=S)OCCCl,COCC[C]=S + [O]CCCl,400
4-aminophenyl,Nc1ccc(CC(=S)OCCCl)cc1,Nc1ccc(C[C]=S)cc1 + [O]CCCl,402
allyl,C=CCCC(=S)OCCCl,C=CCC[C]=S + [O]CCCl,401
cyano,N#CCC(=S)OCCCl,N#CC[C]=S + [O]CCCl,402
tert-butyl,CC(C)(C)CC(=S)OCCCl,CC(C)(C)C[C]=S + [O]CCCl,394
H,CC(=S)OCCCl,C[C]=S + [O]CCCl,397
trifluoromethyl,FC(F)(F)CC(=S)OCCCl,FC(F)(F)C[C]=S + [O]CCCl,394